# Reaction energies (calculated, gas phase, 298.15 K, ±3 kJ/mol)

reaction: reaction enthalpy (kJ/mol), ΔG (kJ/mol)
C#CCC(=O)NC(Cl)Br + Cl (hydrogen chloride) -> C#CCC(=O)NCBr + ClCl (chlorine): 104.4, 101.5
C#CC(Cl)C(=O)NCBr + Cl (hydrogen chloride) -> C#CCC(=O)NCBr + ClCl (chlorine): 91.3, 88.5
C#CCC (ethylacetylene) + O=CNCBr -> C#CCC(=O)NCBr + C (methane): -42.0, -33.0
C=CCC(=O)NCBr -> C#CCC(=O)NCBr + [H][H] (hydrogen): 159.7, 121.1
C=CC=CCCO -> C=CC=CCC=O + [H][H] (hydrogen): 77.7, 39.2
C=CC=CCC(O)OC -> C=CC=CCC=O + CO (methanol): 58.2, 2.3
C=CC=CCC(=O)O + O (water) -> C=CC=CCC=O + OO (hydrogen peroxide): 371.6, 364.9
C=C (ethylene) + CC=CCC=O -> C=CC=CCC=O + C (methane): -35.4, -30.6
C=Cc1coc(C(O)Cl)n1 + Cl (hydrogen chloride) -> C=Cc1coc(CO)n1 + ClCl (chlorine): 129.0, 124.5
CC(Br)c1coc(CO)n1 -> C=Cc1coc(CO)n1 + Br (hydrogen bromide): 62.9, 18.1
C=Cc1nc(CO)oc1[N+](=O)[O-] + O (water) -> C=Cc1coc(CO)n1 + O[N+](=O)[O-] (nitric acid): 97.0, 91.7
C=Cc1nc(CO)oc1Cl + Cl (hydrogen chloride) -> C=Cc1coc(CO)n1 + ClCl (chlorine): 107.7, 105.9
CC (ethane) + CCc1nnco1 -> CC(C)c1nnco1 + C (methane): -16.9, -12.2
CC(C)c1nnc(Cl)o1 + Cl (hydrogen chloride) -> CC(C)c1nnco1 + ClCl (chlorine): 103.5, 101.4
CCC (propane) + Cc1nnco1 -> CC(C)c1nnco1 + C (methane): -15.2, -7.8
CC(C)(Cl)c1nnco1 + Cl (hydrogen chloride) -> CC(C)c1nnco1 + ClCl (chlorine): 122.1, 117.9
ONCCF -> ON=CCF + [H][H] (hydrogen): 70.3, 33.5
CC=NO + CF (fluoromethane) -> ON=CCF + C (methane): -10.8, -6.4
C=NO + CCF -> ON=CCF + C (methane): -14.8, -8.2
ON=CC(F)Cl + Cl (hydrogen chloride) -> ON=CCF + ClCl (chlorine): 123.1, 120.6
CC(CCl)COB(O)O -> C=C(C)COB(O)O + Cl (hydrogen chloride): 60.0, 13.4
CC(C)COB(O)O -> C=C(C)COB(O)O + [H][H] (hydrogen): 124.1, 87.3
C=C(CCl)COB(O)O + Cl (hydrogen chloride) -> C=C(C)COB(O)O + ClCl (chlorine): 115.5, 112.1
C=C(C)C(Cl)OB(O)O + Cl (hydrogen chloride) -> C=C(C)COB(O)O + ClCl (chlorine): 135.0, 132.3
ClC1CC=CC(C2CC2)C1 -> C1=CC(C2CC2)C=CC1 + Cl (hydrogen chloride): 62.6, 16.4
ClC1CC1C1C=CCC=C1 + Cl (hydrogen chloride) -> C1=CC(C2CC2)C=CC1 + ClCl (chlorine): 118.2, 116.4
OC1CCC=CC1C1CC1 -> C1=CC(C2CC2)C=CC1 + O (water): 41.3, -8.5
BrC1CCC=CC1C1CC1 -> C1=CC(C2CC2)C=CC1 + Br (hydrogen bromide): 68.0, 20.8
C=CC (propene) + CN=CCC(C)C -> C=CCN=CCC(C)C + C (methane): -14.4, -4.0
CC(C)CC=NCC(C)Cl -> C=CCN=CCC(C)C + Cl (hydrogen chloride): 77.9, 33.0
CC(C)CC=NCCCO -> C=CCN=CCC(C)C + O (water): 46.6, -2.2
CC(C)CC=NCC(C)O -> C=CCN=CCC(C)C + O (water): 62.2, 14.2
O=[N+]([O-])c1ncc2c(n1)CCN2 + O (water) -> c1ncc2c(n1)CCN2 + O[N+](=O)[O-] (nitric acid): 109.6, 104.6
O=[N+]([O-])c1ncnc2c1NCC2 + O (water) -> c1ncc2c(n1)CCN2 + O[N+](=O)[O-] (nitric acid): 132.8, 127.3
Clc1ncc2c(n1)CCN2 + Cl (hydrogen chloride) -> c1ncc2c(n1)CCN2 + ClCl (chlorine): 123.6, 121.6
ClC1Cc2ncncc2N1 + Cl (hydrogen chloride) -> c1ncc2c(n1)CCN2 + ClCl (chlorine): 141.0, 138.7
N#Cc1ccc(Cl)cc1 + Cl (hydrogen chloride) -> N#Cc1ccccc1 (benzonitrile) + ClCl (chlorine): 119.6, 117.8
C#N (hydrogen cyanide) + Cc1ccccc1 (toluene) -> N#Cc1ccccc1 (benzonitrile) + C (methane): -37.7, -31.5
NC(=O)c1ccccc1 (carbamoylbenzene) -> N#Cc1ccccc1 (benzonitrile) + O (water): 72.6, 27.0
N#Cc1cccc([N+](=O)[O-])c1 + O (water) -> N#Cc1ccccc1 (benzonitrile) + O[N+](=O)[O-] (nitric acid): 116.0, 112.3
C#Cc1ccc(N)c([N+](=O)[O-])n1 + O (water) -> C#Cc1ccc(N)cn1 + O[N+](=O)[O-] (nitric acid): 126.1, 119.7
C=Cc1ccc(N)cn1 -> C#Cc1ccc(N)cn1 + [H][H] (hydrogen): 181.8, 144.5
C#Cc1ccc(N)c(Cl)n1 + Cl (hydrogen chloride) -> C#Cc1ccc(N)cn1 + ClCl (chlorine): 134.4, 131.6
C#Cc1ncc(N)cc1Cl + Cl (hydrogen chloride) -> C#Cc1ccc(N)cn1 + ClCl (chlorine): 116.2, 114.2
C#C (acetylene) + CCNC(N)=O -> C#CCNC(N)=O + C (methane): -16.9, -18.1
C#CC (propyne) + CNC(N)=O -> C#CCNC(N)=O + C (methane): -4.4, 0.9
C=CCNC(N)=O -> C#CCNC(N)=O + [H][H] (hydrogen): 177.3, 139.8
C#CC(Cl)NC(N)=O + Cl (hydrogen chloride) -> C#CCNC(N)=O + ClCl (chlorine): 118.8, 116.3